Computed geometry (gas phase, Å, at the energy minimum)

CC(=O)C#CCS(=O)(=O)c1cnccn1, C9H8N2O3S:

Rotational constants (GHz): 0.682, 0.430, 0.324

23
C9H8N2O3S
C -0.786 1.561 -2.708
C 0.650 1.870 -2.391
O 1.243 2.832 -2.824
C 1.304 0.914 -1.503
C 1.803 0.087 -0.779
C 2.321 -0.926 0.118
S 1.047 -2.112 0.553
O 0.516 -2.691 -0.642
O 1.575 -2.931 1.596
C -0.218 -1.048 1.216
C -1.501 -1.071 0.687
N -2.457 -0.284 1.187
C -2.098 0.507 2.197
C -0.800 0.530 2.706
N 0.155 -0.255 2.214
H -1.366 1.537 -1.785
H -1.182 2.314 -3.382
H -0.855 0.571 -3.158
H 3.106 -1.527 -0.341
H 2.685 -0.502 1.053
H -1.749 -1.718 -0.141
H -2.862 1.151 2.611
H -0.529 1.191 3.517

CC(=O)C#Cc1nnoc1C(=O)OCOC(C)=O, C10H8N2O6:

Rotational constants (GHz): 0.581, 0.332, 0.234

26
C10H8N2O6
C -2.083 1.582 2.318
C -0.651 1.158 2.231
O -0.081 0.504 3.077
C 0.060 1.557 1.017
C 0.631 1.830 -0.013
C 1.325 2.053 -1.224
N 2.027 3.212 -1.507
N 2.580 3.119 -2.628
O 2.281 1.844 -3.184
C 1.505 1.230 -2.296
C 1.066 -0.157 -2.561
O 1.605 -0.910 -3.318
O -0.020 -0.410 -1.808
C -0.435 -1.766 -1.709
O 0.086 -2.312 -0.525
C -0.561 -1.933 0.618
C 0.125 -2.484 1.823
O -1.542 -1.240 0.605
H -2.495 1.278 3.275
H -2.631 1.106 1.505
H -2.162 2.661 2.190
H -1.518 -1.746 -1.686
H -0.028 -2.345 -2.529
H 0.265 -3.556 1.711
H 1.107 -2.021 1.910
H -0.457 -2.254 2.707

CC(=O)C#Cn1cncc1CC(C)C, C11H14N2O:

Rotational constants (GHz): 0.819, 0.462, 0.316

28
C11H14N2O
C -0.237 1.566 4.411
C 0.176 1.737 2.976
O 0.501 2.802 2.497
C 0.166 0.532 2.168
C 0.161 -0.474 1.498
N 0.179 -1.550 0.699
C -0.133 -2.852 1.051
N 0.024 -3.667 0.054
C 0.460 -2.882 -1.003
C 0.569 -1.573 -0.645
C 0.944 -0.331 -1.369
C -0.251 0.568 -1.719
C -1.186 -0.118 -2.705
C 0.252 1.894 -2.272
H 0.408 0.833 4.894
H -0.171 2.522 4.922
H -1.257 1.185 4.455
H -0.459 -3.095 2.047
H 0.671 -3.312 -1.966
H 1.656 0.238 -0.766
H 1.458 -0.616 -2.289
H -0.802 0.770 -0.796
H -0.672 -0.302 -3.651
H -2.053 0.509 -2.913
H -1.542 -1.075 -2.324
H -0.580 2.548 -2.533
H 0.844 1.730 -3.175
H 0.876 2.413 -1.545

CC(=O)/C(=C\[C@@H]1CCC[C@@H](C(C)(C)C)C1)N[C@H]1ONC[C@@H]1C#N, C18H29N3O2:

Rotational constants (GHz): 0.434, 0.124, 0.117

52
C18H29N3O2
C 2.410 -1.710 0.398
C 2.854 -0.276 0.313
O 3.918 0.054 0.815
C 2.063 0.766 -0.408
C 0.859 0.638 -0.995
C -0.129 -0.483 -1.004
C -0.131 -1.195 -2.360
C -1.179 -2.300 -2.389
C -2.575 -1.779 -2.043
C -2.658 -0.953 -0.747
C -2.854 -1.786 0.556
C -2.639 -0.905 1.788
C -1.957 -3.019 0.684
C -4.308 -2.271 0.581
C -1.527 0.087 -0.744
N 2.713 2.032 -0.458
C 2.153 3.015 0.437
O 2.004 2.564 1.787
N 3.284 2.713 2.405
C 3.691 4.044 1.977
C 3.119 4.214 0.543
C 2.443 5.493 0.361
N 1.901 6.508 0.239
H 2.059 -2.084 -0.561
H 1.595 -1.798 1.117
H 3.251 -2.300 0.748
H 0.526 1.523 -1.534
H 0.102 -1.206 -0.228
H 0.860 -1.601 -2.577
H -0.345 -0.455 -3.138
H -0.879 -3.085 -1.695
H -1.205 -2.756 -3.380
H -3.282 -2.609 -2.014
H -2.900 -1.133 -2.864
H -3.578 -0.363 -0.815
H -2.958 -1.439 2.685
H -1.591 -0.635 1.919
H -3.221 0.016 1.722
H -2.154 -3.743 -0.106
H -0.897 -2.771 0.666
H -2.161 -3.510 1.637
H -4.546 -2.877 -0.293
H -4.997 -1.426 0.604
H -4.490 -2.880 1.467
H -1.531 0.664 0.180
H -1.739 0.799 -1.550
H 3.693 1.889 -0.240
H 1.151 3.284 0.114
H 3.873 2.005 1.965
H 3.244 4.778 2.643
H 4.774 4.136 2.012
H 3.891 4.127 -0.220

CC(=O)/C(=C/[Si](C)(C)C)c1nnn[nH]1, C8H14N4OSi:

Rotational constants (GHz): 0.758, 0.496, 0.333

28
C8H14N4OSi
C -0.054 -3.216 1.394
C 1.043 -2.473 0.677
O 2.136 -2.995 0.531
C 0.780 -1.096 0.156
C -0.405 -0.482 0.360
Si -1.090 1.228 -0.103
C -0.096 2.603 0.661
C -2.782 1.214 0.699
C -1.308 1.391 -1.944
C 1.869 -0.443 -0.576
N 1.803 0.735 -1.168
N 3.022 0.955 -1.714
N 3.816 -0.038 -1.479
N 3.108 -0.921 -0.768
H -0.354 -2.684 2.295
H 0.326 -4.196 1.661
H -0.933 -3.322 0.760
H -1.124 -1.085 0.909
H -0.629 3.546 0.524
H 0.024 2.447 1.734
H 0.887 2.692 0.206
H -3.306 2.151 0.507
H -3.403 0.404 0.311
H -2.709 1.093 1.781
H -0.349 1.416 -2.456
H -1.845 2.316 -2.163
H -1.899 0.565 -2.341
H 3.471 -1.806 -0.452

CC(=O)/C(=C\[Si](C)(C)C)c1nnn[nH]1, C8H14N4OSi:

Rotational constants (GHz): 1.003, 0.366, 0.303

28
C8H14N4OSi
C -1.838 -1.573 0.455
C -1.460 -1.084 -0.913
O -1.769 -1.722 -1.904
C -0.811 0.257 -1.064
C 0.155 0.755 -0.266
Si 1.198 0.088 1.155
C 1.585 -1.729 0.959
C 0.396 0.459 2.801
C 2.791 1.047 1.028
C -1.239 1.040 -2.233
N -1.058 2.336 -2.405
N -1.601 2.631 -3.610
N -2.098 1.576 -4.167
N -1.883 0.569 -3.310
H -1.856 -2.659 0.462
H -2.849 -1.209 0.647
H -1.201 -1.188 1.241
H 0.498 1.735 -0.599
H 1.998 -1.925 -0.031
H 0.731 -2.387 1.105
H 2.344 -2.009 1.693
H 1.079 0.192 3.609
H 0.181 1.525 2.887
H -0.536 -0.081 2.963
H 3.476 0.766 1.829
H 2.614 2.121 1.099
H 3.291 0.854 0.078
H -2.137 -0.385 -3.507